## Conformers of COCCC=C=CS, calculated (isolated molecules, atoms numbered as in the SMILES, hydrogens last, ±0.004 eV)

| conformer | shape | energy above the lowest (eV) |
| --- | --- | --- |
| 1 | C1-O2-C3-C4 -180°; O2-C3-C4-C5 62°; C3-C4-C5-C6 121°; C6-C7-S8-H18 -2° | 0.000 |
| 2 | C1-O2-C3-C4 -180°; O2-C3-C4-C5 180°; C3-C4-C5-C6 2°; C6-C7-S8-H18 -1° | 0.003 |
| 3 | C1-O2-C3-C4 -179°; O2-C3-C4-C5 -176°; C3-C4-C5-C6 -112°; C6-C7-S8-H18 -1° | 0.020 |